## Conformers (computed, isolated molecules, atoms numbered as in the SMILES, hydrogens last, ±0.4 kJ/mol)

### COC(=O)/C(=C/C#N)c1cc(C[C@H](O)[C@H]2NCCO2)ccc1OC

{"conformer": "1", "shape": "C1-O2-C3-O4 3°; O2-C3-C5-C6 -155°; C3-C5-C9-C10 -131°; C10-C11-C12-C13 -48°; C11-C12-C13-O14 -56°; hydrogen bond O14-H···N8 2.21 Å; hydrogen bond N16-H···O14 2.20 Å", "energy_above_the_lowest_kj_per_mol": 0.00}
{"conformer": "2", "shape": "C1-O2-C3-O4 0°; O2-C3-C5-C6 -1°; C3-C5-C9-C10 -55°; C10-C11-C12-C13 -96°; C11-C12-C13-O14 -179°; hydrogen bond O14-H···O19 2.25 Å", "energy_above_the_lowest_kj_per_mol": 1.49}
{"conformer": "3", "shape": "C1-O2-C3-O4 3°; O2-C3-C5-C6 -159°; C3-C5-C9-C10 -123°; C10-C11-C12-C13 -96°; C11-C12-C13-O14 -179°; hydrogen bond N16-H···O14 2.23 Å", "energy_above_the_lowest_kj_per_mol": 5.31}
{"conformer": "4", "shape": "C1-O2-C3-O4 -1°; O2-C3-C5-C6 172°; C3-C5-C9-C10 -54°; C10-C11-C12-C13 95°; C11-C12-C13-O14 67°; hydrogen bond O14-H···N16 2.04 Å", "energy_above_the_lowest_kj_per_mol": 6.09}
{"conformer": "5", "shape": "C1-O2-C3-O4 0°; O2-C3-C5-C6 179°; C3-C5-C9-C10 -83°; C10-C11-C12-C13 -97°; C11-C12-C13-O14 -68°", "energy_above_the_lowest_kj_per_mol": 16.64}

### COC(=O)/C(=C/C#N)c1cc(C[C@H](O)[C@@H]2NCCO2)ccc1OC

{"conformer": "1", "shape": "C1-O2-C3-O4 0°; O2-C3-C5-C6 -168°; C3-C5-C9-C10 55°; C10-C11-C12-C13 -92°; C11-C12-C13-O14 -178°", "energy_above_the_lowest_kj_per_mol": 0.00}
{"conformer": "2", "shape": "C1-O2-C3-O4 -1°; O2-C3-C5-C6 -4°; C3-C5-C9-C10 -54°; C10-C11-C12-C13 52°; C11-C12-C13-O14 -174°; hydrogen bond O14-H···O19 2.13 Å", "energy_above_the_lowest_kj_per_mol": 7.47}
{"conformer": "3", "shape": "C1-O2-C3-O4 3°; O2-C3-C5-C6 -150°; C3-C5-C9-C10 -131°; C10-C11-C12-C13 -125°; C11-C12-C13-O14 -177°", "energy_above_the_lowest_kj_per_mol": 7.80}
{"conformer": "4", "shape": "C1-O2-C3-O4 -1°; O2-C3-C5-C6 -24°; C3-C5-C9-C10 124°; C10-C11-C12-C13 -79°; C11-C12-C13-O14 67°; hydrogen bond O14-H···O19 2.23 Å", "energy_above_the_lowest_kj_per_mol": 8.52}
{"conformer": "5", "shape": "C1-O2-C3-O4 0°; O2-C3-C5-C6 -22°; C3-C5-C9-C10 122°; C10-C11-C12-C13 -81°; C11-C12-C13-O14 -60°; hydrogen bond N16-H···O14 2.19 Å", "energy_above_the_lowest_kj_per_mol": 8.71}

### COC(=O)/C(=C/[C@H]1C[C@]2(OC)SCC[C@H]2N1)c1conn1

{"conformer": "1", "shape": "C1-O2-C3-O4 1°; O2-C3-C5-C6 9°; C5-C6-C7-C8 87°; C8-C9-O10-C11 -74°; C3-C5-C17-C18 -17°", "energy_above_the_lowest_kj_per_mol": 0.00}
{"conformer": "2", "shape": "C1-O2-C3-O4 1°; O2-C3-C5-C6 9°; C5-C6-C7-C8 85°; C8-C9-O10-C11 -71°; C3-C5-C17-C18 -13°", "energy_above_the_lowest_kj_per_mol": 5.88}
{"conformer": "3", "shape": "C1-O2-C3-O4 0°; O2-C3-C5-C6 -8°; C5-C6-C7-C8 151°; C8-C9-O10-C11 -74°; C3-C5-C17-C18 21°", "energy_above_the_lowest_kj_per_mol": 10.44}
{"conformer": "4", "shape": "C1-O2-C3-O4 -1°; O2-C3-C5-C6 -18°; C5-C6-C7-C8 101°; C8-C9-O10-C11 -75°; C3-C5-C17-C18 128°", "energy_above_the_lowest_kj_per_mol": 18.93}

### COC(=O)/C(=C/[C@H]1C[C@@]2(OC)SCC[C@H]2N1)c1conn1

{"conformer": "1", "shape": "C1-O2-C3-O4 -1°; O2-C3-C5-C6 -9°; C5-C6-C7-C8 150°; C8-C9-O10-C11 68°; C3-C5-C17-C18 24°", "energy_above_the_lowest_kj_per_mol": 0.00}
{"conformer": "2", "shape": "C1-O2-C3-O4 1°; O2-C3-C5-C6 11°; C5-C6-C7-C8 96°; C8-C9-O10-C11 69°; C3-C5-C17-C18 -20°", "energy_above_the_lowest_kj_per_mol": 0.73}
{"conformer": "3", "shape": "C1-O2-C3-O4 0°; O2-C3-C5-C6 -10°; C5-C6-C7-C8 151°; C8-C9-O10-C11 69°; C3-C5-C17-C18 24°", "energy_above_the_lowest_kj_per_mol": 4.05}
{"conformer": "4", "shape": "C1-O2-C3-O4 -1°; O2-C3-C5-C6 176°; C5-C6-C7-C8 149°; C8-C9-O10-C11 71°; C3-C5-C17-C18 32°", "energy_above_the_lowest_kj_per_mol": 7.22}
{"conformer": "5", "shape": "C1-O2-C3-O4 2°; O2-C3-C5-C6 -163°; C5-C6-C7-C8 152°; C8-C9-O10-C11 64°; C3-C5-C17-C18 -137°", "energy_above_the_lowest_kj_per_mol": 8.12}

### COC(=O)/C(=C/[C@H]1CS[C@H]1S)c1ccccc1C(C)(C)C

{"conformer": "1", "shape": "C1-O2-C3-O4 -1°; O2-C3-C5-C6 167°; C5-C6-C7-C8 115°; S9-C10-S11-H30 46°; C3-C5-C12-C13 90°", "energy_above_the_lowest_kj_per_mol": 0.00}
{"conformer": "2", "shape": "C1-O2-C3-O4 -1°; O2-C3-C5-C6 167°; C5-C6-C7-C8 115°; S9-C10-S11-H30 -63°; C3-C5-C12-C13 90°", "energy_above_the_lowest_kj_per_mol": 2.22}
{"conformer": "3", "shape": "C1-O2-C3-O4 1°; O2-C3-C5-C6 20°; C5-C6-C7-C8 155°; S9-C10-S11-H30 -61°; C3-C5-C12-C13 -91°", "energy_above_the_lowest_kj_per_mol": 3.19}
{"conformer": "4", "shape": "C1-O2-C3-O4 0°; O2-C3-C5-C6 -176°; C5-C6-C7-C8 143°; S9-C10-S11-H30 173°; C3-C5-C12-C13 -99°", "energy_above_the_lowest_kj_per_mol": 4.90}
{"conformer": "5", "shape": "C1-O2-C3-O4 0°; O2-C3-C5-C6 -174°; C5-C6-C7-C8 147°; S9-C10-S11-H30 49°; C3-C5-C12-C13 -100°", "energy_above_the_lowest_kj_per_mol": 5.07}

### COC(=O)/C(=C/[C@H]1CS[C@@H]1S)c1ccccc1C(C)(C)C

{"conformer": "1", "shape": "C1-O2-C3-O4 1°; O2-C3-C5-C6 -166°; C5-C6-C7-C8 131°; S9-C10-S11-H30 -56°; C3-C5-C12-C13 -91°", "energy_above_the_lowest_kj_per_mol": 0.00}
{"conformer": "2", "shape": "C1-O2-C3-O4 1°; O2-C3-C5-C6 -170°; C5-C6-C7-C8 34°; S9-C10-S11-H30 -52°; C3-C5-C12-C13 -104°", "energy_above_the_lowest_kj_per_mol": 9.38}
{"conformer": "3", "shape": "C1-O2-C3-O4 -2°; O2-C3-C5-C6 162°; C5-C6-C7-C8 98°; S9-C10-S11-H30 157°; C3-C5-C12-C13 93°", "energy_above_the_lowest_kj_per_mol": 10.23}
{"conformer": "4", "shape": "C1-O2-C3-O4 1°; O2-C3-C5-C6 6°; C5-C6-C7-C8 27°; S9-C10-S11-H30 -53°; C3-C5-C12-C13 -103°", "energy_above_the_lowest_kj_per_mol": 10.73}
{"conformer": "5", "shape": "C1-O2-C3-O4 1°; O2-C3-C5-C6 20°; C5-C6-C7-C8 153°; S9-C10-S11-H30 -174°; C3-C5-C12-C13 -90°", "energy_above_the_lowest_kj_per_mol": 11.27}